# Geometry and vibrations, computed (isolated molecules, Å, at the energy minimum)

## C/C=C/C=N/C(C)C, C7H13N

Harmonic vibrations (cm^-1): 46, 109, 114, 143, 218, 223, 248, 290, 314, 324, 420, 483, 521, 578, 806, 856, 934, 946, 966, 973, 979, 1007, 1067, 1115, 1152, 1166, 1196, 1221, 1285, 1324, 1352, 1364, 1401, 1406, 1417, 1420, 1488, 1489, 1494, 1498, 1502, 1517, 1678, 1715, 2958, 2996, 3034, 3037, 3040, 3095, 3118, 3121, 3121, 3123, 3125, 3141, 3174
Zero-point energy: 489.6 kJ/mol
Entropy at 298.15 K (vibrations below 60 cm^-1 counted as 60): 405.1 J/(mol K)
Rotational constants (GHz): 6.630, 0.697, 0.666

21
C/C=C/C=N/C(C)C C7H13N
H 2.6450 -0.1688 -2.1173
C 2.8097 1.0054 0.3676
H 1.2500 0.7361 -2.7102
H 3.3631 0.0682 0.3192
H 2.4699 1.1488 1.3921
C -0.4181 0.0980 0.1131
H 1.0707 1.9015 -0.5188
H -0.7982 1.1278 0.1308
H -0.9750 -1.9648 0.4773
H -3.1857 -2.7133 1.2292
H -3.9710 -1.5287 2.2801
C 1.6308 0.9583 -0.5924
H -2.9404 0.3510 0.8660
C -1.3521 -0.9495 0.4981
N 0.7804 -0.1645 -0.2277
C -2.6122 -0.6842 0.8611
H 3.4814 1.8228 0.1061
H -4.4856 -1.6863 0.6123
C -3.6134 -1.7136 1.2665
C 2.0976 0.7689 -2.0275
H 2.7531 1.5869 -2.3254

## C/C=C/C=N\C(C)C, C7H13N

Harmonic vibrations (cm^-1): 36, 97, 126, 165, 206, 229, 252, 272, 324, 353, 421, 485, 561, 652, 802, 823, 932, 949, 950, 956, 969, 1000, 1068, 1099, 1146, 1163, 1178, 1210, 1297, 1331, 1347, 1391, 1402, 1412, 1418, 1425, 1488, 1489, 1494, 1497, 1502, 1516, 1666, 1704, 3008, 3034, 3036, 3040, 3086, 3098, 3114, 3116, 3120, 3123, 3126, 3140, 3180
Zero-point energy: 490.6 kJ/mol
Entropy at 298.15 K (vibrations below 60 cm^-1 counted as 60): 403.1 J/(mol K)
Rotational constants (GHz): 4.712, 0.846, 0.802

21
C/C=C/C=N\C(C)C C7H13N
H -1.2114 -0.3645 2.0306
C -2.1609 -1.4879 -0.1214
C 1.7054 2.5226 0.5320
H 1.9700 -0.8605 -0.1585
C -2.7056 -2.1516 -1.3411
H -0.5654 -0.4704 -1.0223
H 3.0304 0.4571 -0.6841
N 0.3549 0.7023 1.3584
H 0.6266 1.1516 -0.6975
H -3.7457 -1.8676 -1.5035
H 2.3455 2.8748 -0.2769
C -1.0963 -0.6759 -0.1018
H -2.1322 -1.8831 -2.2259
C 2.3405 0.1326 0.0948
C -0.6316 -0.0810 1.1522
H -2.6720 -1.6858 0.8164
H 2.2782 2.5191 1.4585
H 0.8768 3.2191 0.6483
H 2.8863 0.0631 1.0355
H -2.6863 -3.2365 -1.2325
C 1.1927 1.1226 0.2392